# Conformers, computed (gas phase, atoms numbered as in the SMILES, hydrogens last, machine-learned potential, ±0.004 eV)

## COc1ccc(NC[C@H]2CCC[C@@H]3[C@H](CN)CC[C@H]23)cc1

conformer: shape, energy above the lowest (eV)
1: C1-O2-C3-C4 -1°; C5-C6-N7-C8 -21°; C6-N7-C8-C9 -172°; N7-C8-C9-C10 -67°; C13-C14-C15-N16 59°; C8 on C9 axial; C14 on C13 equatorial; C18 on C19 axial, 0.000
2: C1-O2-C3-C4 0°; C5-C6-N7-C8 16°; C6-N7-C8-C9 176°; N7-C8-C9-C10 -74°; C13-C14-C15-N16 57°; C8 on C9 axial; C14 on C13 equatorial; C18 on C19 axial, 0.025
3: C1-O2-C3-C4 -179°; C5-C6-N7-C8 -153°; C6-N7-C8-C9 59°; N7-C8-C9-C10 60°; C13-C14-C15-N16 -77°; C8 on C9 axial; C14 on C13 equatorial; C18 on C19 axial, 0.028
4: C1-O2-C3-C4 1°; C5-C6-N7-C8 26°; C6-N7-C8-C9 62°; N7-C8-C9-C10 60°; C13-C14-C15-N16 -75°; C8 on C9 axial; C14 on C13 equatorial; C18 on C19 axial, 0.044
5: C1-O2-C3-C4 0°; C5-C6-N7-C8 -16°; C6-N7-C8-C9 -175°; N7-C8-C9-C10 65°; C13-C14-C15-N16 -75°; C8 on C9 axial; C14 on C13 equatorial; C18 on C19 axial, 0.044

## COc1ccc(NN)c(C#N)c1

1: C1-O2-C3-C4 -180°; C5-C6-N7-N8 -25°; C6-N7-N8-H19 -96°, 0.000
2: C1-O2-C3-C4 -179°; C5-C6-N7-N8 -25°; C6-N7-N8-H19 82°, 0.010
3: C1-O2-C3-C4 -1°; C5-C6-N7-N8 -25°; C6-N7-N8-H19 -96°, 0.026
4: C1-O2-C3-C4 1°; C5-C6-N7-N8 23°; C6-N7-N8-H19 37°, 0.031

## COc1ccc(NOCc2cccc(C)c2)c(Br)c1C(=O)O

1: C1-O2-C3-C4 -1°; C5-C6-N7-O8 27°; C6-N7-O8-C9 -122°; N7-O8-C9-C10 72°; O8-C9-C10-C11 -89°, 0.000
2: C1-O2-C3-C4 -2°; C5-C6-N7-O8 -27°; C6-N7-O8-C9 140°; N7-O8-C9-C10 66°; O8-C9-C10-C11 74°, 0.034
3: C1-O2-C3-C4 -1°; C5-C6-N7-O8 -30°; C6-N7-O8-C9 148°; N7-O8-C9-C10 65°; O8-C9-C10-C11 -134°, 0.043
4: C1-O2-C3-C4 -73°; C5-C6-N7-O8 28°; C6-N7-O8-C9 -145°; N7-O8-C9-C10 -66°; O8-C9-C10-C11 -65°, 0.101
5: C1-O2-C3-C4 -73°; C5-C6-N7-O8 -30°; C6-N7-O8-C9 146°; N7-O8-C9-C10 66°; O8-C9-C10-C11 -138°, 0.106